Conformers, calculated (gas phase, atoms numbered as in the SMILES, hydrogens last, machine-learned potential, ±0.1 kcal/mol)

CP(C)N(N)C(F)(F)c1nc2nn[nH]c2nc1N

conformer: shape | relative energy (kcal/mol)
1: C1-P2-N4-N5 64°; P2-N4-N5-H25 96°; P2-N4-C6-F7 41°; N4-C6-C9-N10 -2°; N16-C17-N18-H28 165° | 0.00
2: C1-P2-N4-N5 -55°; P2-N4-N5-H25 -107°; P2-N4-C6-F7 -24°; N4-C6-C9-N10 8°; N16-C17-N18-H28 -10°; hydrogen bond N5-H···N10 2.24 Å | 1.01
3: C1-P2-N4-N5 -115°; P2-N4-N5-H25 50°; P2-N4-C6-F7 27°; N4-C6-C9-N10 14°; N16-C17-N18-H28 -160° | 1.89
4: C1-P2-N4-N5 -110°; P2-N4-N5-H25 -62°; P2-N4-C6-F7 -68°; N4-C6-C9-N10 127°; N16-C17-N18-H28 -158° | 2.93
5: C1-P2-N4-N5 116°; P2-N4-N5-H25 72°; P2-N4-C6-F7 -32°; N4-C6-C9-N10 76°; N16-C17-N18-H28 -14° | 3.53

CP(C)N(N)[C@]1(C(C)(C)C)CCCN1

1: C1-P2-N4-N5 -53°; P2-N4-N5-H21 59°; P2-N4-C6-C7 87°; N4-C6-C7-C8 167° | 0.00
2: C1-P2-N4-N5 -51°; P2-N4-N5-H21 -108°; P2-N4-C6-C7 91°; N4-C6-C7-C8 45° | 0.33
3: C1-P2-N4-N5 -49°; P2-N4-N5-H21 -115°; P2-N4-C6-C7 94°; N4-C6-C7-C8 -69° | 0.75

CP(C)N(N)[C@]1(C)CNCC[C@H]1C(=O)c1ccncc1

1: C1-P2-N4-N5 -49°; P2-N4-N5-H27 50°; P2-N4-C6-C7 20°; C11-C12-C13-O14 31°; C12-C13-C15-C16 33°; N4 on C6 equatorial; C7 on C6 axial; C13 on C12 equatorial | 0.00
2: C1-P2-N4-N5 40°; P2-N4-N5-H27 72°; P2-N4-C6-C7 65°; C11-C12-C13-O14 65°; C12-C13-C15-C16 -178°; N4 on C6 equatorial; C7 on C6 axial; C13 on C12 equatorial | 1.55
3: C1-P2-N4-N5 42°; P2-N4-N5-H27 78°; P2-N4-C6-C7 -179°; C11-C12-C13-O14 43°; C12-C13-C15-C16 -147°; N4 on C6 equatorial; C7 on C6 axial; C13 on C12 equatorial | 2.08
4: C1-P2-N4-N5 -43°; P2-N4-N5-H27 -139°; P2-N4-C6-C7 42°; C11-C12-C13-O14 -127°; C12-C13-C15-C16 -53°; N4 on C6 equatorial; C7 on C6 axial; C13 on C12 equatorial; hydrogen bond N5-H···O14 2.16 Å | 5.18

CP(C)N(N)c1ncnn1CCN

1: C1-P2-N4-N5 58°; P2-N4-N5-H20 -142°; P2-N4-C6-N7 -116°; N9-N10-C11-C12 -44°; N10-C11-C12-N13 -56° | 0.00
2: C1-P2-N4-N5 57°; P2-N4-N5-H20 -142°; P2-N4-C6-N7 -119°; N9-N10-C11-C12 -35°; N10-C11-C12-N13 78°; hydrogen bond N13-H···N9 2.28 Å | 0.13
3: C1-P2-N4-N5 56°; P2-N4-N5-H20 102°; P2-N4-C6-N7 -110°; N9-N10-C11-C12 -76°; N10-C11-C12-N13 -61° | 0.56
4: C1-P2-N4-N5 -42°; P2-N4-N5-H20 -141°; P2-N4-C6-N7 -125°; N9-N10-C11-C12 -92°; N10-C11-C12-N13 -78° | 0.72
5: C1-P2-N4-N5 -44°; P2-N4-N5-H20 -141°; P2-N4-C6-N7 -120°; N9-N10-C11-C12 -96°; N10-C11-C12-N13 -179° | 1.40